**Conformers, calculated (gas phase, atoms numbered as in the SMILES, hydrogens last, machine-learned potential, ±0.1 kcal/mol)**

FC(F)/C=C/C=C/C=C\C1CC1:

| conformer | shape | ΔE (kcal/mol) |
| --- | --- | --- |
| 1 | F1-C2-C4-C5 -121°; C4-C5-C6-C7 -180°; C6-C7-C8-C9 179°; C8-C9-C10-C11 75° | 0.00 |
| 2 | F1-C2-C4-C5 4°; C4-C5-C6-C7 -179°; C6-C7-C8-C9 36°; C8-C9-C10-C11 160° | 1.80 |
| 3 | F1-C2-C4-C5 123°; C4-C5-C6-C7 -26°; C6-C7-C8-C9 178°; C8-C9-C10-C11 78° | 2.92 |
| 4 | F1-C2-C4-C5 -124°; C4-C5-C6-C7 -179°; C6-C7-C8-C9 29°; C8-C9-C10-C11 51° | 3.51 |
| 5 | F1-C2-C4-C5 -125°; C4-C5-C6-C7 25°; C6-C7-C8-C9 -179°; C8-C9-C10-C11 -36° | 4.87 |

FC(F)/C=C/C=C\C=C\C1CC1:

| conformer | shape | ΔE (kcal/mol) |
| --- | --- | --- |
| 1 | F1-C2-C4-C5 120°; C4-C5-C6-C7 179°; C6-C7-C8-C9 -179°; C8-C9-C10-C11 20° | 0.00 |
| 2 | F1-C2-C4-C5 119°; C4-C5-C6-C7 38°; C6-C7-C8-C9 -174°; C8-C9-C10-C11 -87° | 2.79 |
| 3 | F1-C2-C4-C5 123°; C4-C5-C6-C7 -173°; C6-C7-C8-C9 44°; C8-C9-C10-C11 -86° | 3.26 |
| 4 | F1-C2-C4-C5 7°; C4-C5-C6-C7 -174°; C6-C7-C8-C9 42°; C8-C9-C10-C11 90° | 3.61 |
| 5 | F1-C2-C4-C5 8°; C4-C5-C6-C7 42°; C6-C7-C8-C9 -175°; C8-C9-C10-C11 -34° | 3.76 |

FC(F)/C=C/C=C/C=C\Cl:

| conformer | shape | ΔE (kcal/mol) |
| --- | --- | --- |
| 1 | F1-C2-C4-C5 -121°; C4-C5-C6-C7 180°; C6-C7-C8-C9 -180° | 0.00 |
| 2 | F1-C2-C4-C5 120°; C4-C5-C6-C7 26°; C6-C7-C8-C9 -180° | 3.04 |
| 3 | F1-C2-C4-C5 121°; C4-C5-C6-C7 -180°; C6-C7-C8-C9 12° | 3.64 |
| 4 | F1-C2-C4-C5 118°; C4-C5-C6-C7 32°; C6-C7-C8-C9 16° | 6.67 |

FC(F)/C=C/C=C\C=C\Cl:

| conformer | shape | ΔE (kcal/mol) |
| --- | --- | --- |
| 1 | F1-C2-C4-C5 121°; C4-C5-C6-C7 180°; C6-C7-C8-C9 -180° | 0.00 |
| 2 | F1-C2-C4-C5 121°; C4-C5-C6-C7 41°; C6-C7-C8-C9 -175° | 2.93 |
| 3 | F1-C2-C4-C5 7°; C4-C5-C6-C7 173°; C6-C7-C8-C9 -42° | 3.52 |
| 4 | F1-C2-C4-C5 121°; C4-C5-C6-C7 -174°; C6-C7-C8-C9 43° | 3.66 |
| 5 | F1-C2-C4-C5 118°; C4-C5-C6-C7 44°; C6-C7-C8-C9 45° | 7.62 |